**Enthalpies of isomers, calculated (gas phase, 298.15 K)**

C7H13NO2S (±2 kJ/mol)

| isomer | ΔH relative to the lowest isomer listed (kJ/mol) |
| --- | --- |
| C=CCS(=O)(=O)NCC1CC1 | 110 |
| CON1CC[C@H](SC)CC1=O | 96 |
| N[C@H]1O[C@H]2[C@@H](CO)C[C@H]2CS1 | 49 |
| CS[C@H](NC1CCC1)C(=O)O | 0 |

C9H11F3O (±1 kJ/mol)

| isomer | ΔH relative to the lowest isomer listed (kJ/mol) |
| --- | --- |
| C=C[C@H](O/C=C/C1CC1)C(F)(F)F | 1 |
| C=C[C@H](O/C=C\C1CC1)C(F)(F)F | 0 |

C15H22N2O3 (±1.3 kJ/mol)

| isomer | ΔH relative to the lowest isomer listed (kJ/mol) |
| --- | --- |
| C[C@H]1CNC[C@H](OCc2ccccc2CO)[C@H]1C(N)=O | 26 |
| C[C@H]1CNC[C@@H](OCc2ccccc2CO)[C@H]1C(N)=O | 24 |
| C[C@H]1CNC[C@H](OCc2ccccc2CO)[C@@H]1C(N)=O | 14 |
| C[C@H]1CNC[C@@H](OCc2ccccc2CO)[C@@H]1C(N)=O | 0 |

C5H9BO3 (±0.8 kJ/mol)

| isomer | ΔH relative to the lowest isomer listed (kJ/mol) |
| --- | --- |
| CC(=O)C/C=C/B(O)O | 11 |
| CC(=O)C/C=C\B(O)O | 0 |

C8H7N (±1.7 kJ/mol)

| isomer | ΔH relative to the lowest isomer listed (kJ/mol) |
| --- | --- |
| C#CCc1ccncc1 | 183 |
| C#Cc1cc(C)ccn1 | 164 |
| C=C=Cc1ccncc1 | 160 |
| C#Cc1ccncc1C | 160 |
| Cc1ccc(C#N)cc1 | 0 |

C10H15F3O (±1 kJ/mol)

| isomer | ΔH relative to the lowest isomer listed (kJ/mol) |
| --- | --- |
| CC(C)[C@H]1C[C@H](C(F)(F)F)CCC1=O | 3 |
| CC(C)[C@H]1C[C@@H](C(F)(F)F)CCC1=O | 0 |

C5H9F3N2 (±0.8 kJ/mol)

| isomer | ΔH relative to the lowest isomer listed (kJ/mol) |
| --- | --- |
| NCC/N=C\CC(F)(F)F | 13 |
| NCC/N=C/CC(F)(F)F | 0 |

C7H7N3O (±2 kJ/mol)

| isomer | ΔH relative to the lowest isomer listed (kJ/mol) |
| --- | --- |
| C#C[C@H]1CCNc2onnc21 | 396 |
| C#Cc1nc(/C=N/O)c(C)[nH]1 | 355 |
| C#Cn1ncc(C)c1C(N)=O | 266 |
| C#Cc1cc(NC(C)=O)n[nH]1 | 215 |
| C#Cc1nc(O)cc(CN)n1 | 207 |
| C#Cc1nc(NC(C)=O)c[nH]1 | 164 |
| O=CN1CCc2cnncc21 | 158 |
| N#CC/C=N/C(=O)CCC#N | 149 |
| C=Cc1ncc(C(N)=O)cn1 | 65 |
| C=Cc1cc(C(N)=O)ncn1 | 44 |
| N#CCc1ccc(C(N)=O)[nH]1 | 22 |
| Nc1nc2ccc(O)cc2[nH]1 | 0 |